Conformers, computed (gas phase, atoms numbered as in the SMILES, hydrogens last, machine-learned potential, ±0.004 eV)

**C[C@@H]1CC[C@@H](CCC(=O)O)[C@](Cc2ccccc2)(C(F)F)C1**

conformer  shape                                                                                                                                                                              ΔE (eV)
1          C4-C5-C6-C7 -76°; C5-C6-C7-C8 177°; C6-C7-C8-O9 -3°; C7-C8-O10-H36 180°; C5-C11-C12-C13 179°; C1 on C2 equatorial; C6 on C5 equatorial; C12 on C11 axial; C19 on C11 equatorial    0.000
2          C4-C5-C6-C7 -64°; C5-C6-C7-C8 -55°; C6-C7-C8-O9 110°; C7-C8-O10-H36 177°; C5-C11-C12-C13 178°; C1 on C2 equatorial; C6 on C5 equatorial; C12 on C11 axial; C19 on C11 equatorial   0.001
3          C4-C5-C6-C7 -65°; C5-C6-C7-C8 -172°; C6-C7-C8-O9 114°; C7-C8-O10-H36 179°; C5-C11-C12-C13 178°; C1 on C2 equatorial; C6 on C5 equatorial; C12 on C11 axial; C19 on C11 equatorial  0.036
4          C4-C5-C6-C7 -73°; C5-C6-C7-C8 -177°; C6-C7-C8-O9 5°; C7-C8-O10-H36 -179°; C5-C11-C12-C13 179°; C1 on C2 equatorial; C6 on C5 equatorial; C12 on C11 axial; C19 on C11 equatorial   0.070
5          C4-C5-C6-C7 -64°; C5-C6-C7-C8 -54°; C6-C7-C8-O9 120°; C7-C8-O10-H36 -180°; C5-C11-C12-C13 174°; C1 on C2 equatorial; C6 on C5 equatorial; C12 on C11 axial; C19 on C11 equatorial  0.078

**C[C@@H]1CC[C@H](CCC(=O)O)[C@](Cc2ccccc2)(C(F)F)C1**

conformer  shape                                                                                                                                                                        ΔE (eV)
1          C4-C5-C6-C7 53°; C5-C6-C7-C8 170°; C6-C7-C8-O9 3°; C7-C8-O10-H36 -179°; C5-C11-C12-C13 -61°; C1 on C2 equatorial; C6 on C5 axial; C12 on C11 axial; C19 on C11 equatorial    0.000
2          C4-C5-C6-C7 51°; C5-C6-C7-C8 172°; C6-C7-C8-O9 5°; C7-C8-O10-H36 -179°; C5-C11-C12-C13 178°; C1 on C2 equatorial; C6 on C5 axial; C12 on C11 axial; C19 on C11 equatorial    0.026
3          C4-C5-C6-C7 144°; C5-C6-C7-C8 -54°; C6-C7-C8-O9 -72°; C7-C8-O10-H36 -3°; C5-C11-C12-C13 -177°; C1 on C2 equatorial; C6 on C5 axial; C12 on C11 axial; C19 on C11 equatorial  0.127
4          C4-C5-C6-C7 67°; C5-C6-C7-C8 174°; C6-C7-C8-O9 99°; C7-C8-O10-H36 177°; C5-C11-C12-C13 -180°                                                                                 0.142
5          C4-C5-C6-C7 -41°; C5-C6-C7-C8 84°; C6-C7-C8-O9 28°; C7-C8-O10-H36 -177°; C5-C11-C12-C13 60°; C1 on C2 axial; C6 on C5 equatorial; C12 on C11 equatorial; C19 on C11 axial    0.151

**CC(=O)Oc1cccc(C(=O)OCS(C)(=O)=O)c1**

conformer  shape                                                                                               ΔE (eV)
1          C1-C2-O4-C5 179°; C2-O4-C5-C6 125°; C8-C9-C10-O11 2°; C9-C10-O12-C13 180°; C10-O12-C13-S14 97°      0.000
2          C1-C2-O4-C5 177°; C2-O4-C5-C6 123°; C8-C9-C10-O11 5°; C9-C10-O12-C13 180°; C10-O12-C13-S14 99°      0.000
3          C1-C2-O4-C5 180°; C2-O4-C5-C6 58°; C8-C9-C10-O11 -177°; C9-C10-O12-C13 180°; C10-O12-C13-S14 97°    0.001
4          C1-C2-O4-C5 178°; C2-O4-C5-C6 119°; C8-C9-C10-O11 -179°; C9-C10-O12-C13 -179°; C10-O12-C13-S14 98°  0.003

**CN(C)[C@@H]1CCCC[C@]1(CCO)N(C)c1cccnc1F**

conformer  shape                                                                                                                                                            ΔE (eV)
1          C1-N2-C4-C5 46°; C8-C9-C10-C11 -60°; C9-C10-C11-O12 85°; C10-C11-O12-H41 -168°; C8-C9-N13-C14 -170°; N2 on C4 axial; C10 on C9 axial; N13 on C9 equatorial       0.000
2          C1-N2-C4-C5 46°; C8-C9-C10-C11 -57°; C9-C10-C11-O12 -62°; C10-C11-O12-H41 36°; C8-C9-N13-C14 -24°; N2 on C4 axial; C10 on C9 axial; N13 on C9 equatorial         0.001
3          C1-N2-C4-C5 -100°; C8-C9-C10-C11 48°; C9-C10-C11-O12 172°; C10-C11-O12-H41 177°; C8-C9-N13-C14 158°; N2 on C4 equatorial; C10 on C9 equatorial; N13 on C9 axial  0.053
4          C1-N2-C4-C5 48°; C8-C9-C10-C11 -65°; C9-C10-C11-O12 86°; C10-C11-O12-H41 -178°; C8-C9-N13-C14 -14°; N2 on C4 axial; C10 on C9 axial; N13 on C9 equatorial        0.143
5          C1-N2-C4-C5 51°; C8-C9-C10-C11 -78°; C9-C10-C11-O12 44°; C10-C11-O12-H41 -76°; C8-C9-N13-C14 -47°; N2 on C4 axial; C10 on C9 axial; N13 on C9 equatorial         0.183